Enthalpies of isomers (computed, isolated molecules, 298.15 K):

C7H6BrF (±0.4 kcal/mol)

| isomer | ΔH relative to the lowest isomer listed (kcal/mol) |
| --- | --- |
| FCc1cccc(Br)c1 | 3.9 |
| F[C@@H](Br)c1ccccc1 | 2.4 |
| Fc1ccc(CBr)cc1 | 0.0 |

C12H8ClF3O (±0.7 kcal/mol)

| isomer | ΔH relative to the lowest isomer listed (kcal/mol) |
| --- | --- |
| C=C/C=C(/C(=O)C(F)(F)F)c1ccc(Cl)cc1 | 21.7 |
| FC(F)(F)c1ccc(-c2ccc(CCl)o2)cc1 | 0.0 |

C10H17N5O4 (±0.3 kcal/mol)

| isomer | ΔH relative to the lowest isomer listed (kcal/mol) |
| --- | --- |
| COc1n[nH]c(NO[C@@H](O)[C@@H]2CNCC[C@@H]3O[C@@H]23)n1 | 14.3 |
| COc1n[nH]c(NO[C@@H](O)[C@@H]2CNCC[C@H]3O[C@H]23)n1 | 11.5 |
| COc1n[nH]c(NO[C@@H](O)[C@@H]2CNCC[C@@H]3O[C@H]23)n1 | 0.0 |

C4H9BrO4S (±0.5 kcal/mol)

| isomer | ΔH relative to the lowest isomer listed (kcal/mol) |
| --- | --- |
| CO[C@@](O)(CBr)S(C)(=O)=O | 17.9 |
| CO[C@@](O)(Br)CS(C)(=O)=O | 11.2 |
| CS(=O)(=O)[C@@H](O)[C@H](O)CBr | 9.1 |
| O=S(=O)(O)OCCCCBr | 0.0 |

C7H8FN5O3 (±0.3 kcal/mol)

| isomer | ΔH relative to the lowest isomer listed (kcal/mol) |
| --- | --- |
| CNc1cnnc(F)c1/C(N)=N\OC(=O)O | 7.8 |
| CNc1cnnc(F)c1/C(N)=N/OC(=O)O | 0.0 |

C3H5BrO (±0.15 kcal/mol)

| isomer | ΔH relative to the lowest isomer listed (kcal/mol) |
| --- | --- |
| C/C(O)=C\Br | 4.3 |
| C/C(O)=C/Br | 0.0 |